## Calculated electron affinities of radicals (isolated molecules, 298.15 K, ±0.5 kcal/mol)

radical,anion,electron affinity (kcal/mol)
COC(=O)c1cnc(C[O])cn1,COC(=O)c1cnc(C[O-])cn1,59.6